## Deprotonation enthalpies (calculated, isolated molecules, 298.15 K, from a machine-learned potential, ±0.6 kcal/mol)

### Cc1ccc(CC#N)cc1

ion formed,atom,deprotonation enthalpy (kcal/mol)
Cc1ccc([CH-]C#N)cc1,C,351.9

### N#CCc1ccc(-c2ccc(F)cc2)cc1

ion formed,atom,deprotonation enthalpy (kcal/mol)
N#C[CH-]c1ccc(-c2ccc(F)cc2)cc1,C,343.8

### N#CCc1ccc(C#N)cc1

ion formed,atom,deprotonation enthalpy (kcal/mol)
N#C[CH-]c1ccc(C#N)cc1,C,333.5

### N#Cc1ccc(N[N+](=O)[O-])cc1

ion formed,atom,deprotonation enthalpy (kcal/mol)
N#Cc1ccc([N-][N+](=O)[O-])cc1,N,319.5

### NC(=O)c1ccc(-c2ccccc2)cc1

ion formed,atom,deprotonation enthalpy (kcal/mol)
[NH-]C(=O)c1ccc(-c2ccccc2)cc1,N,352.1

### NC(=O)c1ccc(OP(=O)(O)O)cc1

ion formed,atom,deprotonation enthalpy (kcal/mol)
NC(=O)c1ccc(OP(=O)([O-])O)cc1,O,317.2
[NH-]C(=O)c1ccc(OP(=O)(O)O)cc1,N,347.9